One bond to hydrogen stretched or pressed, computed positions (Å) and forces (meV/Å, ±9). Atoms in the order of the SMILES, hydrogens last

molecule	bond	relaxed length (Å)	length (Å)	force on H, away from its neighbour (meV/Å)	energy above the relaxed shape (meV)
CC(=O)Nc1nccc(N(C)C)n1	C1–H14	1.084	0.955	6512	372

CC(=O)Nc1nccc(N(C)C)n1

25
positions, forces
C -3.601 2.097 0.015 5850 -1920 768
C -3.464 0.785 -0.697 160 -40 32
O -4.390 0.262 -1.284 -28 41 13
N -2.244 0.126 -0.701 -9 -9 -3
C -1.011 0.417 -0.143 -9 -6 -1
N -0.857 1.528 0.566 -15 -12 -22
C 0.378 1.698 1.061 10 48 34
C 1.416 0.822 0.866 38 -26 -1
C 1.133 -0.323 0.085 23 -11 7
N 2.078 -1.252 -0.202 -22 23 2
C 3.355 -1.207 0.477 4 15 -21
C 1.685 -2.495 -0.841 8 -10 -5
N -0.095 -0.521 -0.405 -11 15 -1
H -4.501 2.391 -0.108 -6136 2015 -834
H -2.896 2.824 -0.380 62 -51 24
H -3.369 1.987 1.071 86 -32 1
H -2.266 -0.743 -1.212 4 2 0
H 0.528 2.595 1.650 0 -21 -12
H 2.385 1.010 1.296 -13 -1 -3
H 3.255 -1.358 1.555 -1 -6 17
H 3.853 -0.254 0.303 -1 0 4
H 3.987 -1.992 0.075 1 -8 -1
H 1.224 -3.189 -0.134 2 -3 4
H 0.969 -2.290 -1.629 0 -2 -1
H 2.571 -2.957 -1.268 -3 -1 -1